Computed positions (Å), relaxed molecules. Atoms in the order of the SMILES, hydrogens last

atom x y z
C1 -1.682 -0.906 -3.144
C2 -0.409 -0.901 -2.431
C3 0.638 -0.886 -1.831
C4 1.866 -0.830 -1.082
C5 2.615 0.468 -0.973
C6 1.901 -0.069 0.241
C7 0.681 0.602 0.704
C8 0.323 0.716 1.981
S9 -1.152 1.613 2.387
C10 -2.035 0.214 3.095
O11 -1.833 1.942 1.113
H12 -1.557 -0.560 -4.168
H13 -2.104 -1.910 -3.172
H14 -2.396 -0.251 -2.646
H15 2.464 -1.729 -1.104
H16 2.171 1.324 -1.459
H17 3.693 0.431 -0.980
H18 2.519 -0.511 1.009
H19 0.018 1.027 -0.044
H20 0.907 0.349 2.818
H21 -3.008 0.582 3.413
H22 -1.480 -0.168 3.950
H23 -2.140 -0.544 2.323

Bonds of each atom but hydrogen, with their lengths:
C1: C2 1.459, H12 1.088, H13 1.089, H14 1.089
C2: C1 1.459, C3 1.207
C3: C2 1.207, C4 1.439
C4: C3 1.439, C5 1.503, C6 1.527, H15 1.080
C5: C4 1.503, C6 1.507, H16 1.080, H17 1.079
C6: C4 1.527, C5 1.507, C7 1.467, H18 1.080
C7: C6 1.467, C8 1.331, H19 1.086
C8: C7 1.331, S9 1.773, H20 1.085
S9: C8 1.773, C10 1.799, O11 1.482
C10: S9 1.799, H21 1.088, H22 1.089, H23 1.087
O11: S9 1.482

Double bonds: C7=C8, S9=O11
Triple bond: C2#C3

C7=C8 E: C6 and S9 on opposite sides

SMILES: CC#C[C@H]1C[C@H]1/C=C/[S@](C)=O

---

atom x y z
C1 -1.928 1.716 1.478
C2 -2.448 0.495 1.580
C3 -2.019 -0.712 0.789
C4 -0.911 -0.448 -0.189
C5 -1.198 -0.064 -1.501
C6 -0.170 0.201 -2.396
C7 1.154 0.093 -1.986
C8 1.467 -0.280 -0.677
C9 2.880 -0.367 -0.285
C10 3.355 -0.609 0.940
C11 0.417 -0.550 0.206
H12 -2.297 2.527 2.088
H13 -1.122 1.933 0.789
H14 -3.254 0.324 2.286
H15 -2.890 -1.107 0.259
H16 -1.713 -1.495 1.488
H17 -2.230 0.023 -1.817
H18 -0.399 0.491 -3.411
H19 1.955 0.298 -2.685
H20 3.588 -0.203 -1.090
H21 2.709 -0.770 1.791
H22 4.419 -0.646 1.118
H23 0.635 -0.852 1.224

Bonds of each atom but hydrogen, with their lengths:
C1: C2 1.331, H12 1.080, H13 1.082
C2: C1 1.331, C3 1.506, H14 1.085
C3: C2 1.506, C4 1.501, H15 1.093, H16 1.093
C4: C3 1.501, C5 1.397, C11 1.389
C5: C4 1.397, C6 1.389, H17 1.083
C6: C5 1.389, C7 1.390, H18 1.080
C7: C6 1.390, C8 1.397, H19 1.083
C8: C7 1.397, C9 1.469, C11 1.398
C9: C8 1.469, C10 1.336, H20 1.085
C10: C9 1.336, H21 1.080, H22 1.079
C11: C4 1.389, C8 1.398, H23 1.084

Double bonds: C1=C2, C9=C10
Aromatic bonds: C4:C5, C4:C11, C5:C6, C6:C7, C7:C8, C8:C11

SMILES: C=CCc1cccc(C=C)c1